# Enthalpies of homolysis (computed, isolated molecules, 298.15 K, some bonds left out, ±0.5 kcal/mol)

## CCc1csc(SC)n1

bond: radicals formed; enthalpy of homolysis (kcal/mol)
C-C: [CH3] + [CH2]c1csc(SC)n1; 77.8
C-C: [CH2]C + CSc1n[c]cs1; 105.9
C-S: CCc1cs[c]n1 + C[S]; 86.8
C-S: CCc1csc([S])n1 + [CH3]; 67.2
C-H: [CH2]Cc1csc(SC)n1 + [H]; 102.0
C-H: C[CH]c1csc(SC)n1 + [H]; 87.2
C-H: CCc1[c]sc(SC)n1 + [H]; 118.4
C-H: [CH2]Sc1nc(CC)cs1 + [H]; 95.3

## CC(O[N+](=O)[O-])P(C)C

C-C: [CH3] + CP(C)[CH]O[N+](=O)[O-]; 86.6
C-O: C[CH]P(C)C + [O][N+](=O)[O-]; 78.8
C-P: C[P]C(C)O[N+](=O)[O-] + [CH3]; 75.7
C-H: [CH2]C(O[N+](=O)[O-])P(C)C + [H]; 101.5
C-H: [CH2]P(C)C(C)O[N+](=O)[O-] + [H]; 98.5
N-O: CC([O])P(C)C + O=[N+][O-]; 32.9

## ClC1C2C(C3CO3)C12

C-Cl: [Cl] + [CH]1C2C1C2C1CO1; 86.6
C-C: ClC1C2[CH]C12 + [CH]1CO1; 98.8
C-H: Cl[C]1C2C1C2C1CO1 + [H]; 101.3
C-H: ClC1[C]2C(C3CO3)C21 + [H]; 112.9
C-H: ClC1C2[C](C3CO3)C12 + [H]; 99.9
C-H: ClC1C2C([C]3CO3)C12 + [H]; 102.1
C-H: ClC1C2C(C3[CH]O3)C12 + [H]; 104.4

## CSc1cc(F)on1

C-S: [CH3] + Fc1cc([S])no1; 73.4
C-S: C[S] + Fc1c[c]no1; 91.8
C-F: CSc1c[c]on1 + [F]; 129.0
C-H: [CH2]Sc1cc(F)on1 + [H]; 96.2
C-H: CSc1[c]c(F)on1 + [H]; 123.4